## Reaction enthalpies from bond strengths, computed (gas phase, 298.15 K, bond dissociation enthalpies in kcal/mol, ±0.5 kcal/mol)

Cc1ccc(O)cc1 + Cl → Cc1ccc(Cl)cc1 + O: ΔH -1.6 kcal/mol
  broken: C-O in Cc1ccc(O)cc1 111.2, Cl-H in Cl 103.0
  formed: C-Cl in Cc1ccc(Cl)cc1 97.2, O-H in O 118.6